## Computed proton affinities of COc1cccc(Cc2ccccc2)c1 (isolated molecules, 298.15 K, from a machine-learned potential, ±0.6 kcal/mol)

ion formed,atom,proton affinity (kcal/mol)
C[OH+]c1cccc(Cc2ccccc2)c1,O,191.4